# Enthalpies of isomers, calculated (isolated molecules, 298.15 K)

## C5H8O2 (±1.4 kJ/mol)

isomer	enthalpy above the lowest of these (kJ/mol)
C=CCO/C=C\O	40
COC/C=C/C=O	0

## C3H5F2N (±0.7 kJ/mol)

isomer	enthalpy above the lowest of these (kJ/mol)
C/N=C\C(F)F	22
C/N=C/C(F)F	0

## C12H22ClN3O4S (±1.3 kJ/mol)

isomer	enthalpy above the lowest of these (kJ/mol)
CN[C@]1(Cl)C[C@](NN)(C(=O)O)[C@]2(S(C)(=O)=O)CCCC[C@@H]12	13
CN[C@]1(Cl)C[C@](NN)(C(=O)O)[C@@]2(S(C)(=O)=O)CCCC[C@@H]21	1
CN[C@]1(Cl)C[C@@](NN)(C(=O)O)[C@]2(S(C)(=O)=O)CCCC[C@H]12	7
CN[C@]1(Cl)C[C@](NN)(C(=O)O)[C@@]2(S(C)(=O)=O)CCCC[C@H]21	0

## C12H13F3O (±3 kJ/mol)

isomer	enthalpy above the lowest of these (kJ/mol)
Cc1ccc([C@H]2CC[C@@H]2OC(F)(F)F)cc1	44
FC(F)(F)[C@H]1C[C@H](Cc2ccccc2)CO1	13
CC(C)(C)c1c(C=O)cccc1C(F)(F)F	67
FC(F)(F)O[C@H](c1ccccc1)C1CCC1	63
C[C@H](CC=O)Cc1ccc(C(F)(F)F)cc1	0
FC(F)(F)OCc1cccc(C2CCC2)c1	71

## C12H13NO3S (±3 kJ/mol)

isomer	enthalpy above the lowest of these (kJ/mol)
C=C[C@H](S/C=C/c1ccc(OC)cc1)[N+](=O)[O-]	43
C=C[C@H](OC/C=C/S)c1ccc([N+](=O)[O-])cc1	42
C[S@](=O)/C(=C/c1ccc([N+](=O)[O-])cc1)C1CC1	73
C=C[C@H](CO)S/C=C/c1ccc([N+](=O)[O-])cc1	0

## C11H26N4O3SSi (±1.3 kJ/mol)

isomer	enthalpy above the lowest of these (kJ/mol)
C[Si](C)(C)[C@H]1NCC[C@H]2NCN[C@H](S(C)(=O)=O)[C@@]2(O)N1	26
C[Si](C)(C)[C@H]1NCC[C@H]2NCN[C@@H](S(C)(=O)=O)[C@@]2(O)N1	0
C[Si](C)(C)[C@H]1NCC[C@H]2NCN[C@@H](S(C)(=O)=O)[C@]2(O)N1	14
C[Si](C)(C)[C@H]1NCC[C@H]2NCN[C@H](S(C)(=O)=O)[C@]2(O)N1	22

## C15H19NOSi (±3 kJ/mol)

isomer	enthalpy above the lowest of these (kJ/mol)
COc1ccc(-c2cccnc2[Si](C)(C)C)cc1	7
C=C[C@H](O/C=C\c1ccc(C#N)cc1)[Si](C)(C)C	116
COc1ccc(-c2ncccc2[Si](C)(C)C)cc1	0
C=C(CO/C=C/[Si](C)(C)C)c1ccc(C#N)cc1	106

## C6H12N6O (±2 kJ/mol)

isomer	enthalpy above the lowest of these (kJ/mol)
CN(C)CC(=O)c1nc(NN)n[nH]1	0
C[C@H](CCN)n1nnnc1/C=N/O	112
CCOc1c(NN)cnnc1NN	140